Computed bonds broken and formed (isolated molecules, 298.15 K, bond dissociation enthalpies in kJ/mol, from a machine-learned potential, ±3 kJ/mol):

CC(=O)CCC(=O)C(=O)C[Si](C)(C)C + chlorine, ClCl → hydrogen chloride, Cl + CC(=O)CCC(=O)C(=O)C(Cl)[Si](C)(C)C: ΔH -103.3 kJ/mol
  broken: H-C in CC(=O)CCC(=O)C(=O)C[Si](C)(C)C 404.7, Cl-Cl in chlorine, ClCl 242.0
  formed: H-Cl in hydrogen chloride, Cl 431.1, C-Cl in CC(=O)CCC(=O)C(=O)C(Cl)[Si](C)(C)C 318.9

CC(=O)NCC(=O)C(=O)CCc1ccccc1 + chloromethane, CCl → CC(=O)C(=O)CCc1ccccc1 + CC(=O)NCCl: ΔH 2.1 kJ/mol
  broken: C-C in CC(=O)NCC(=O)C(=O)CCc1ccccc1 329.8, C-Cl in chloromethane, CCl 349.7
  formed: C-C in CC(=O)C(=O)CCc1ccccc1 354.8, C-Cl in CC(=O)NCCl 322.6

CC(=O)OCC(=O)C(=O)CB(O)O + methane, C → CC(=O)OCC(=O)C(C)=O + CB(O)O: ΔH 22.3 kJ/mol
  broken: C-C in CC(=O)OCC(=O)C(=O)CB(O)O 357.5, C-H in methane, C 438.0
  formed: C-C in CC(=O)OCC(=O)C(C)=O 360.0, C-H in CB(O)O 413.2

CC(=O)OCC(=O)C(=O)CC(N)=O + hydrogen bromide, Br → NC(=O)CBr + CC(=O)OCC(=O)C=O: ΔH 54.6 kJ/mol
  broken: C-C in CC(=O)OCC(=O)C(=O)CC(N)=O 339.8, Br-H in hydrogen bromide, Br 364.7
  formed: C-Br in NC(=O)CBr 277.2, C-H in CC(=O)OCC(=O)C=O 372.7

CC(C)(C)CC(=O)C(=O)COc1ccccc1 + chlorine, ClCl → CC(C)(C)Cl + O=C(CCl)C(=O)COc1ccccc1: ΔH -87.5 kJ/mol
  broken: C-C in CC(C)(C)CC(=O)C(=O)COc1ccccc1 333.8, Cl-Cl in chlorine, ClCl 242.0
  formed: C-Cl in CC(C)(C)Cl 357.3, C-Cl in O=C(CCl)C(=O)COc1ccccc1 306.0